Calculated positions (Å), relaxed molecules. Atoms in the order of the SMILES, hydrogens last

Positions:
C1 -1.604 -1.976 -0.869
C2 -1.418 -0.666 -1.623
C3 -2.185 -0.670 -2.940
C4 -1.887 0.514 -0.795
O5 -1.169 0.616 0.453
C6 0.000 1.230 0.371
O7 0.493 1.734 -0.600
O8 0.556 1.199 1.600
C9 1.846 1.775 1.684
S10 3.134 0.543 1.303
C11 2.799 -0.498 2.725
O12 4.410 1.246 1.566
H13 -1.232 -2.813 -1.458
H14 -2.662 -2.151 -0.666
H15 -1.075 -1.966 0.083
H16 -0.357 -0.518 -1.836
H17 -1.877 -1.511 -3.559
H18 -3.258 -0.768 -2.759
H19 -2.017 0.246 -3.503
H20 -1.776 1.448 -1.341
H21 -2.926 0.385 -0.495
H22 1.978 2.585 0.972
H23 1.996 2.111 2.707
H24 1.762 -0.828 2.691
H25 3.001 0.080 3.626
H26 3.471 -1.350 2.666

Bonds of each atom but hydrogen, with their lengths:
C1: C2 1.523, H13 1.089, H14 1.091, H15 1.089
C2: C1 1.523, C3 1.524, C4 1.516, H16 1.092
C3: C2 1.524, H17 1.089, H18 1.093, H19 1.088
C4: C2 1.516, O5 1.443, H20 1.088, H21 1.089
O5: C4 1.443, C6 1.323
C6: O5 1.323, O7 1.200, O8 1.349
O7: C6 1.200
O8: C6 1.349, C9 1.415
C9: O8 1.415, S10 1.823, H22 1.086, H23 1.087
S10: C9 1.823, C11 1.794, O12 1.480
C11: S10 1.794, H24 1.089, H25 1.089, H26 1.087
O12: S10 1.480

Double bonds: C6=O7, S10=O12

SMILES: CC(C)COC(=O)OC[S@](C)=O

---

Positions:
C1 -1.854 -0.648 2.257
C2 -1.274 0.652 1.709
C3 -0.390 1.316 2.761
C4 -0.577 0.434 0.356
C5 -0.257 1.748 -0.354
C6 0.323 1.500 -1.742
C7 1.587 0.650 -1.658
C8 1.356 -0.665 -0.900
P9 0.455 -1.866 -1.885
O10 -0.907 -1.575 -2.343
O11 0.543 -3.174 -0.978
O12 1.475 -2.135 -3.080
C13 0.695 -0.410 0.463
H14 -2.456 -0.456 3.146
H15 -2.488 -1.139 1.517
H16 -1.065 -1.344 2.542
H17 -2.114 1.327 1.506
H18 -0.970 1.523 3.661
H19 0.027 2.259 2.412
H20 0.435 0.664 3.050
H21 -1.286 -0.108 -0.280
H22 -1.162 2.356 -0.427
H23 0.465 2.320 0.237
H24 -0.422 0.991 -2.357
H25 0.557 2.447 -2.230
H26 2.353 1.208 -1.112
H27 1.989 0.449 -2.651
H28 2.322 -1.152 -0.735
H29 -0.284 -3.664 -1.016
H30 0.997 -2.270 -3.904
H31 1.426 0.122 1.078
H32 0.495 -1.361 0.958

Bonds of each atom but hydrogen, with their lengths:
C1: C2 1.525, H14 1.091, H15 1.091, H16 1.090
C2: C1 1.525, C3 1.526, C4 1.538, H17 1.097
C3: C2 1.526, H18 1.091, H19 1.089, H20 1.091
C4: C2 1.538, C5 1.527, C13 1.530, H21 1.096
C5: C4 1.527, C6 1.525, H22 1.093, H23 1.094
C6: C5 1.525, C7 1.526, H24 1.092, H25 1.091
C7: C6 1.526, C8 1.535, H26 1.094, H27 1.090
C8: C7 1.535, P9 1.796, C13 1.536, H28 1.094
P9: C8 1.796, O10 1.466, O11 1.594, O12 1.594
O10: P9 1.466
O11: P9 1.594, H29 0.962
O12: P9 1.594, H30 0.962
C13: C4 1.530, C8 1.536, H31 1.093, H32 1.091

Double bond: P9=O10

SMILES: CC(C)[C@H]1CCC[C@H](P(=O)(O)O)C1

---

Positions:
C1 1.985 3.625 -2.301
C2 1.920 2.135 -2.596
N3 2.571 1.389 -1.534
C4 1.844 0.574 -0.875
C5 2.420 -0.237 0.189
C6 1.735 -1.041 1.022
C7 0.276 -1.187 1.119
C8 -0.596 -0.097 1.048
C9 -1.969 -0.277 1.152
C10 -2.520 -1.544 1.334
C11 -4.008 -1.738 1.413
C12 -1.648 -2.629 1.431
C13 -0.276 -2.454 1.337
H14 3.017 3.937 -2.156
H15 1.428 3.857 -1.394
H16 1.557 4.196 -3.123
H17 0.880 1.818 -2.734
H18 2.459 1.926 -3.521
H19 0.785 0.434 -1.113
H20 3.499 -0.203 0.254
H21 2.310 -1.667 1.696
H22 -0.193 0.902 0.945
H23 -2.623 0.585 1.105
H24 -4.415 -1.997 0.435
H25 -4.503 -0.830 1.751
H26 -4.262 -2.545 2.100
H27 -2.050 -3.621 1.592
H28 0.382 -3.309 1.422

Bonds of each atom but hydrogen, with their lengths:
C1: C2 1.520, H14 1.088, H15 1.089, H16 1.089
C2: C1 1.520, N3 1.452, H17 1.096, H18 1.091
N3: C2 1.452, C4 1.276
C4: N3 1.276, C5 1.457, H19 1.094
C5: C4 1.457, C6 1.345, H20 1.081
C6: C5 1.345, C7 1.469, H21 1.085
C7: C6 1.469, C8 1.398, C13 1.399
C8: C7 1.398, C9 1.389, H22 1.082
C9: C8 1.389, C10 1.394, H23 1.083
C10: C9 1.394, C11 1.503, C12 1.395
C11: C10 1.503, H24 1.091, H25 1.088, H26 1.090
C12: C10 1.395, C13 1.386, H27 1.082
C13: C7 1.399, C12 1.386, H28 1.082

Double bonds: N3=C4, C5=C6
Aromatic bonds: C7:C8, C7:C13, C8:C9, C9:C10, C10:C12, C12:C13

SMILES: CC/N=C/C=C\c1ccc(C)cc1

---

Positions:
C1 -1.155 -1.549 2.163
C2 -1.112 -0.909 0.986
C3 -2.211 -1.045 -0.024
C4 0.031 -0.053 0.673
C5 0.185 0.627 -0.470
C6 1.371 1.495 -0.783
N7 1.758 1.268 -2.154
O8 2.423 1.349 0.160
H9 -1.986 -2.189 2.426
H10 -0.358 -1.440 2.886
H11 -2.990 -1.710 0.344
H12 -1.831 -1.447 -0.964
H13 -2.660 -0.076 -0.244
H14 0.790 0.035 1.441
H15 -0.567 0.585 -1.248
H16 1.091 2.545 -0.693
H17 1.965 0.290 -2.310
H18 2.586 1.804 -2.374
H19 2.666 0.419 0.182

Bonds of each atom but hydrogen, with their lengths:
C1: C2 1.340, H9 1.081, H10 1.082
C2: C1 1.340, C3 1.499, C4 1.462
C3: C2 1.499, H11 1.088, H12 1.091, H13 1.090
C4: C2 1.462, C5 1.339, H14 1.083
C5: C4 1.339, C6 1.503, H15 1.083
C6: C5 1.503, N7 1.443, O8 1.420, H16 1.090
N7: C6 1.443, H17 1.012, H18 1.011
O8: C6 1.420, H19 0.961

Double bonds: C1=C2, C4=C5

SMILES: C=C(C)/C=C/[C@H](N)O